**Conformers (calculated, isolated molecules, atoms numbered as in the SMILES, hydrogens last, ±0.004 eV)**

O=C1NC(=O)[C@@H](CCO)[C@H]1O:

{"conformer": "1", "shape": "C4-C6-C7-C8 48°; C6-C7-C8-O9 62°; C7-C8-O9-H18 -171°; C6-C10-O11-H20 71°; hydrogen bond O11-H···O9 1.92 Å", "delta_e_ev": 0.000}
{"conformer": "2", "shape": "C4-C6-C7-C8 -169°; C6-C7-C8-O9 -64°; C7-C8-O9-H18 -177°; C6-C10-O11-H20 -72°; hydrogen bond O11-H···O9 1.95 Å", "delta_e_ev": 0.038}
{"conformer": "3", "shape": "C4-C6-C7-C8 -72°; C6-C7-C8-O9 77°; C7-C8-O9-H18 -67°; C6-C10-O11-H20 150°; hydrogen bond O9-H···O5 1.98 Å", "delta_e_ev": 0.046}
{"conformer": "4", "shape": "C4-C6-C7-C8 -169°; C6-C7-C8-O9 57°; C7-C8-O9-H18 69°; C6-C10-O11-H20 169°", "delta_e_ev": 0.082}
{"conformer": "5", "shape": "C4-C6-C7-C8 -173°; C6-C7-C8-O9 57°; C7-C8-O9-H18 179°; C6-C10-O11-H20 168°", "delta_e_ev": 0.084}

O=C1NC(=O)[C@@H](CCl)[C@H]1CF:

{"conformer": "1", "shape": "C4-C6-C7-Cl8 -171°; C6-C9-C10-F11 57°", "delta_e_ev": 0.000}
{"conformer": "2", "shape": "C4-C6-C7-Cl8 56°; C6-C9-C10-F11 -64°", "delta_e_ev": 0.034}
{"conformer": "3", "shape": "C4-C6-C7-Cl8 -161°; C6-C9-C10-F11 -72°", "delta_e_ev": 0.151}
{"conformer": "4", "shape": "C4-C6-C7-Cl8 -67°; C6-C9-C10-F11 -63°", "delta_e_ev": 0.200}

O=C1NC(=O)[C@@H](Br)[C@H]1CF:

{"conformer": "1", "shape": "C6-C8-C9-F10 -65°", "delta_e_ev": 0.000}
{"conformer": "2", "shape": "C6-C8-C9-F10 57°", "delta_e_ev": 0.023}
{"conformer": "3", "shape": "C6-C8-C9-F10 -157°", "delta_e_ev": 0.086}
{"conformer": "4", "shape": "C6-C8-C9-F10 174°", "delta_e_ev": 0.141}

O=C1NC(=O)[C@H](CF)[C@H]1CO:

{"conformer": "1", "shape": "C4-C6-C7-F8 -66°; C6-C9-C10-O11 59°; C9-C10-O11-H19 81°", "delta_e_ev": 0.000}
{"conformer": "2", "shape": "C4-C6-C7-F8 -65°; C6-C9-C10-O11 -176°; C9-C10-O11-H19 -52°; hydrogen bond O11-H···O1 2.11 Å", "delta_e_ev": 0.010}
{"conformer": "3", "shape": "C4-C6-C7-F8 -66°; C6-C9-C10-O11 52°; C9-C10-O11-H19 163°", "delta_e_ev": 0.030}
{"conformer": "4", "shape": "C4-C6-C7-F8 177°; C6-C9-C10-O11 -177°; C9-C10-O11-H19 -53°; hydrogen bond O11-H···O1 2.12 Å", "delta_e_ev": 0.037}
{"conformer": "5", "shape": "C4-C6-C7-F8 -177°; C6-C9-C10-O11 -53°; C9-C10-O11-H19 -47°", "delta_e_ev": 0.122}